Geometry and vibrations, computed (isolated molecules, Å, at the energy minimum)

COc1cc(Cc2ccccc2)c(C(=O)O)o1, C13H12O4

Harmonic vibrations (cm^-1): 19, 36, 47, 78, 86, 147, 160, 167, 175, 210, 256, 280, 358, 380, 395, 410, 471, 474, 553, 573, 605, 628, 641, 681, 694, 701, 716, 756, 761, 780, 812, 841, 863, 930, 940, 991, 1001, 1008, 1018, 1050, 1067, 1102, 1106, 1158, 1169, 1173, 1189, 1200, 1214, 1227, 1241, 1250, 1330, 1339, 1351, 1366, 1425, 1464, 1473, 1486, 1490, 1504, 1516, 1532, 1608, 1633, 1652, 1661, 1771, 3038, 3058, 3112, 3127, 3166, 3176, 3179, 3185, 3194, 3205, 3272, 3775
Zero-point energy: 142.8 kcal/mol
Entropy at 298.15 K (vibrations below 60 cm^-1 counted as 60): 517.1 J/(mol K)
Rotational constants (GHz): 0.615, 0.333, 0.241

29
C13H12O4
C -1.92 0.64 -0.27
C 3.01 -2.07 -0.10
C 1.67 -2.28 -2.09
H -0.46 -1.49 1.84
O -3.65 0.87 -1.81
H 1.94 -1.55 1.69
C -2.84 -0.00 -1.19
H 1.59 -2.49 -3.14
C 1.86 -1.75 0.63
C -0.98 0.12 0.58
C -0.63 -1.32 0.78
C 2.91 -2.33 -1.46
O -0.87 3.64 0.90
C 0.13 3.99 1.85
H 3.80 -2.58 -2.02
H -1.46 -1.94 0.46
H 0.12 5.07 1.92
H -0.09 3.55 2.82
O -2.88 -1.19 -1.39
C -0.99 2.34 0.70
H -0.44 -1.92 -1.84
H -4.21 0.34 -2.39
H 3.96 -2.11 0.40
C 0.53 -1.96 -1.36
C 0.62 -1.69 0.01
O -1.93 2.02 -0.19
H 0.43 1.22 1.95
C -0.36 1.24 1.22
H 1.11 3.65 1.51

O=[N+]([O-])[C@H]1CC[C@H]1Oc1ccccc1, C10H11NO3

Harmonic vibrations (cm^-1): 34, 54, 64, 80, 140, 170, 230, 304, 335, 367, 419, 457, 482, 516, 592, 620, 640, 701, 702, 751, 764, 792, 831, 844, 882, 901, 924, 957, 978, 983, 999, 1016, 1044, 1052, 1098, 1103, 1140, 1167, 1173, 1194, 1212, 1254, 1273, 1276, 1283, 1303, 1332, 1343, 1359, 1381, 1407, 1468, 1490, 1492, 1533, 1616, 1639, 1652, 3040, 3091, 3093, 3154, 3165, 3169, 3186, 3193, 3207, 3213, 3218
Zero-point energy: 125.1 kcal/mol
Entropy at 298.15 K (vibrations below 60 cm^-1 counted as 60): 456.1 J/(mol K)
Rotational constants (GHz): 1.575, 0.405, 0.348

25
C10H11NO3
C -1.79 -1.94 0.00
C -1.12 -2.71 1.15
H 1.71 3.05 1.88
C 0.67 1.54 0.78
H -1.76 -2.70 2.03
H -1.52 -0.05 1.02
H 0.56 1.32 -2.60
H -0.82 -3.72 0.92
H -2.87 -1.82 -0.03
O -2.13 -2.15 -2.27
C -0.01 -1.64 1.21
H 0.85 -1.93 0.61
C 1.46 2.68 0.90
C -0.93 -0.71 0.39
H 0.31 -1.28 2.18
H 1.98 3.35 -2.38
O -0.43 -0.03 -0.72
O -0.35 -3.07 -1.45
H 2.55 4.22 -0.13
C 1.61 2.85 -1.49
N -1.39 -2.44 -1.35
H 0.32 1.04 1.67
C 0.82 1.72 -1.63
C 0.35 1.07 -0.49
C 1.94 3.34 -0.23

O=[N+]([O-])[C@H]1CC[C@@H]1Oc1ccccc1, C10H11NO3

Harmonic vibrations (cm^-1): 32, 53, 57, 87, 166, 187, 218, 271, 325, 350, 421, 442, 489, 518, 596, 613, 637, 698, 709, 738, 766, 819, 831, 842, 873, 911, 944, 957, 983, 1000, 1015, 1021, 1039, 1049, 1103, 1126, 1143, 1150, 1172, 1198, 1223, 1253, 1260, 1268, 1276, 1285, 1328, 1339, 1361, 1402, 1407, 1488, 1492, 1508, 1533, 1606, 1639, 1652, 3074, 3092, 3096, 3151, 3157, 3170, 3186, 3194, 3206, 3213, 3219
Zero-point energy: 125.3 kcal/mol
Entropy at 298.15 K (vibrations below 60 cm^-1 counted as 60): 455.4 J/(mol K)
Rotational constants (GHz): 1.232, 0.482, 0.383

25
C10H11NO3
C 1.36 -0.21 -1.39
H 3.06 -1.37 -2.29
H 1.90 -2.60 -0.43
H 1.59 0.20 0.74
C -3.26 1.19 1.36
C -2.07 1.81 1.01
H 3.51 -0.08 -1.15
C -2.20 -0.96 1.14
C 2.77 -0.83 -1.40
H -0.02 1.57 0.46
C -3.32 -0.20 1.42
C -1.00 -0.33 0.79
H -2.22 -2.04 1.18
C -0.93 1.06 0.72
O 0.05 -1.17 0.53
C 2.35 -1.65 -0.15
N 1.29 1.23 -1.73
H -4.24 -0.69 1.69
H 0.65 -0.73 -2.02
H -2.01 2.89 0.95
C 1.25 -0.62 0.09
H -4.14 1.79 1.58
O 1.92 2.00 -1.02
H 3.08 -1.80 0.63
O 0.63 1.56 -2.70

CNC(=O)CCF, C4H8FNO

Harmonic vibrations (cm^-1): 17, 57, 129, 143, 240, 269, 367, 462, 506, 612, 744, 855, 886, 959, 1053, 1106, 1121, 1158, 1191, 1226, 1275, 1310, 1376, 1422, 1456, 1466, 1495, 1520, 1524, 1584, 1747, 3046, 3064, 3070, 3121, 3128, 3133, 3158, 3648
Zero-point energy: 78.1 kcal/mol
Entropy at 298.15 K (vibrations below 60 cm^-1 counted as 60): 376.0 J/(mol K)
Rotational constants (GHz): 4.111, 1.844, 1.362

15
C4H8FNO
H -2.28 1.97 -0.67
N -0.85 0.54 -0.22
H -0.71 0.88 0.72
H -0.14 -1.65 1.25
C 0.57 -1.29 0.50
H 2.27 0.06 0.49
O -0.14 -0.94 -1.76
C 1.62 -0.45 1.20
F 1.01 0.53 1.98
H 2.22 -1.06 1.87
H -2.05 0.72 -1.90
H 1.06 -2.15 0.04
H -0.87 2.01 -1.73
C -1.55 1.36 -1.18
C -0.16 -0.55 -0.61

CC(C)(C)N1CNc2ncncc2[C@]1(F)NOB(O)O, C10H17BFN5O3

Harmonic vibrations (cm^-1): 34, 54, 61, 82, 88, 108, 122, 185, 203, 209, 253, 266, 272, 280, 311, 319, 332, 368, 384, 392, 401, 413, 432, 438, 453, 479, 492, 514, 538, 541, 546, 571, 580, 616, 655, 681, 708, 776, 796, 809, 843, 873, 886, 929, 933, 947, 964, 966, 986, 1019, 1019, 1027, 1040, 1049, 1062, 1072, 1113, 1127, 1158, 1171, 1216, 1239, 1249, 1264, 1285, 1295, 1311, 1338, 1366, 1397, 1400, 1402, 1413, 1429, 1434, 1447, 1460, 1486, 1496, 1500, 1512, 1515, 1518, 1523, 1540, 1565, 1619, 1649, 3036, 3041, 3047, 3105, 3110, 3115, 3119, 3124, 3148, 3167, 3171, 3182, 3186, 3503, 3623, 3878, 3882
Zero-point energy: 187.6 kcal/mol
Entropy at 298.15 K (vibrations below 60 cm^-1 counted as 60): 573.0 J/(mol K)
Rotational constants (GHz): 0.531, 0.286, 0.249

37
C10H17BFN5O3
O 1.89 2.21 -0.11
H -0.15 -2.47 2.72
N -3.06 1.27 -2.68
C -3.03 0.02 -3.14
H -0.12 -2.85 1.01
C -2.11 1.57 -1.79
F -0.61 1.83 0.58
H -2.12 2.57 -1.38
C -0.22 -0.72 1.49
C 0.81 -1.15 -0.77
H 3.49 2.66 1.58
O 3.90 1.97 1.05
N 0.47 -0.20 0.27
N 1.00 1.65 -1.07
C 0.22 0.12 2.70
B 3.09 1.56 0.04
H 1.52 -0.66 -1.43
H 1.30 0.09 2.78
H -0.22 -0.30 3.61
O 3.49 0.57 -0.80
H -0.35 -2.43 -2.06
H 1.33 -2.21 1.81
C 0.25 -2.15 1.76
C -1.23 -0.63 -1.93
H -0.09 1.15 2.61
H -2.16 -1.16 2.32
H -2.17 0.25 1.26
C -1.75 -0.75 1.39
H 0.61 2.46 -1.54
H -2.08 -1.38 0.57
C -0.07 0.98 -0.37
H 1.29 -2.02 -0.35
H -3.79 -0.24 -3.87
H 4.37 0.26 -0.56
N -2.18 -0.95 -2.82
C -1.15 0.67 -1.38
N -0.37 -1.58 -1.51